## Conformers (computed, isolated molecules, atoms numbered as in the SMILES, hydrogens last, machine-learned potential, ±0.4 kJ/mol)

### COc1ccc(CC[C@@H](Br)OC(F)(F)F)cc1

{"conformer": "1", "shape": "C1-O2-C3-C4 -1°; C5-C6-C7-C8 71°; C6-C7-C8-C9 56°; C7-C8-C9-Br10 64°; C8-C9-O11-C12 144°", "delta_e_kj_per_mol": 0.00}
{"conformer": "2", "shape": "C1-O2-C3-C4 0°; C5-C6-C7-C8 114°; C6-C7-C8-C9 -64°; C7-C8-C9-Br10 172°; C8-C9-O11-C12 151°", "delta_e_kj_per_mol": 0.21}
{"conformer": "3", "shape": "C1-O2-C3-C4 179°; C5-C6-C7-C8 111°; C6-C7-C8-C9 -66°; C7-C8-C9-Br10 171°; C8-C9-O11-C12 152°", "delta_e_kj_per_mol": 1.08}
{"conformer": "4", "shape": "C1-O2-C3-C4 0°; C5-C6-C7-C8 -64°; C6-C7-C8-C9 -64°; C7-C8-C9-Br10 171°; C8-C9-O11-C12 149°", "delta_e_kj_per_mol": 1.15}
{"conformer": "5", "shape": "C1-O2-C3-C4 -1°; C5-C6-C7-C8 95°; C6-C7-C8-C9 179°; C7-C8-C9-Br10 175°; C8-C9-O11-C12 144°", "delta_e_kj_per_mol": 4.10}

### COc1ccc(CC[C@@H](Br)P(C)C)cc1

{"conformer": "1", "shape": "C1-O2-C3-C4 179°; C5-C6-C7-C8 71°; C6-C7-C8-C9 57°; C7-C8-C9-Br10 64°; C8-C9-P11-C12 -175°", "delta_e_kj_per_mol": 0.00}
{"conformer": "2", "shape": "C1-O2-C3-C4 180°; C5-C6-C7-C8 74°; C6-C7-C8-C9 58°; C7-C8-C9-Br10 65°; C8-C9-P11-C12 71°", "delta_e_kj_per_mol": 3.43}
{"conformer": "3", "shape": "C1-O2-C3-C4 -179°; C5-C6-C7-C8 -71°; C6-C7-C8-C9 -59°; C7-C8-C9-Br10 170°; C8-C9-P11-C12 -72°", "delta_e_kj_per_mol": 3.66}
{"conformer": "4", "shape": "C1-O2-C3-C4 180°; C5-C6-C7-C8 106°; C6-C7-C8-C9 -59°; C7-C8-C9-Br10 169°; C8-C9-P11-C12 -176°", "delta_e_kj_per_mol": 4.03}
{"conformer": "5", "shape": "C1-O2-C3-C4 179°; C5-C6-C7-C8 -101°; C6-C7-C8-C9 59°; C7-C8-C9-Br10 66°; C8-C9-P11-C12 72°", "delta_e_kj_per_mol": 4.20}

### CP(C)[C@@H](Br)CCC1CC1

{"conformer": "1", "shape": "C1-P2-C4-Br5 -54°; P2-C4-C6-C7 166°; C4-C6-C7-C8 -177°; C6-C7-C8-C9 151°", "delta_e_kj_per_mol": 0.00}
{"conformer": "2", "shape": "C1-P2-C4-Br5 52°; P2-C4-C6-C7 64°; C4-C6-C7-C8 177°; C6-C7-C8-C9 155°", "delta_e_kj_per_mol": 1.98}
{"conformer": "3", "shape": "C1-P2-C4-Br5 49°; P2-C4-C6-C7 56°; C4-C6-C7-C8 56°; C6-C7-C8-C9 145°", "delta_e_kj_per_mol": 2.31}
{"conformer": "4", "shape": "C1-P2-C4-Br5 -41°; P2-C4-C6-C7 -60°; C4-C6-C7-C8 -173°; C6-C7-C8-C9 83°", "delta_e_kj_per_mol": 3.00}
{"conformer": "5", "shape": "C1-P2-C4-Br5 167°; P2-C4-C6-C7 180°; C4-C6-C7-C8 -58°; C6-C7-C8-C9 -76°", "delta_e_kj_per_mol": 3.25}

### CP(C)[C@@H](Br)CCCF

{"conformer": "1", "shape": "C1-P2-C4-Br5 -54°; P2-C4-C6-C7 167°; C4-C6-C7-C8 -179°; C6-C7-C8-F9 62°", "delta_e_kj_per_mol": 0.00}
{"conformer": "2", "shape": "C1-P2-C4-Br5 167°; P2-C4-C6-C7 176°; C4-C6-C7-C8 -177°; C6-C7-C8-F9 62°", "delta_e_kj_per_mol": 3.36}
{"conformer": "3", "shape": "C1-P2-C4-Br5 51°; P2-C4-C6-C7 63°; C4-C6-C7-C8 178°; C6-C7-C8-F9 63°", "delta_e_kj_per_mol": 3.56}
{"conformer": "4", "shape": "C1-P2-C4-Br5 72°; P2-C4-C6-C7 -54°; C4-C6-C7-C8 -179°; C6-C7-C8-F9 -62°", "delta_e_kj_per_mol": 4.12}
{"conformer": "5", "shape": "C1-P2-C4-Br5 55°; P2-C4-C6-C7 64°; C4-C6-C7-C8 71°; C6-C7-C8-F9 -69°", "delta_e_kj_per_mol": 6.00}

### CP(C)[C@@H](Br)CC[N+](=O)[O-]

{"conformer": "1", "shape": "C1-P2-C4-Br5 -53°; P2-C4-C6-C7 166°; C4-C6-C7-N8 -65°; C6-C7-N8-O9 100°", "delta_e_kj_per_mol": 0.00}
{"conformer": "2", "shape": "C1-P2-C4-Br5 68°; P2-C4-C6-C7 177°; C4-C6-C7-N8 -64°; C6-C7-N8-O9 159°", "delta_e_kj_per_mol": 0.84}
{"conformer": "3", "shape": "C1-P2-C4-Br5 50°; P2-C4-C6-C7 169°; C4-C6-C7-N8 -176°; C6-C7-N8-O9 -88°", "delta_e_kj_per_mol": 2.42}
{"conformer": "4", "shape": "C1-P2-C4-Br5 -53°; P2-C4-C6-C7 60°; C4-C6-C7-N8 175°; C6-C7-N8-O9 85°", "delta_e_kj_per_mol": 5.44}
{"conformer": "5", "shape": "C1-P2-C4-Br5 168°; P2-C4-C6-C7 178°; C4-C6-C7-N8 -174°; C6-C7-N8-O9 84°", "delta_e_kj_per_mol": 6.76}